## Calculated bond dissociation enthalpy by substituent (isolated molecules, 298.15 K, machine-learned potential, ±2 kJ/mol)

substituent	molecule	product	bond dissociation enthalpy (kJ/mol)
methyl	COc1nc2ccc(C)cc2[nH]1	COc1nc2[c]cc(C)cc2[nH]1 + [H]	478.1
amino	COc1nc2ccc(N)cc2[nH]1	COc1nc2[c]cc(N)cc2[nH]1 + [H]	478.1
aminomethyl	COc1nc2ccc(CN)cc2[nH]1	COc1nc2[c]cc(CN)cc2[nH]1 + [H]	478.3
methoxy	COc1ccc2nc(OC)[nH]c2c1	COc1c[c]c2nc(OC)[nH]c2c1 + [H]	478.4
methylthio	COc1nc2ccc(SC)cc2[nH]1	COc1nc2[c]cc(SC)cc2[nH]1 + [H]	478.4
hydroxymethyl	COc1nc2ccc(CO)cc2[nH]1	COc1nc2[c]cc(CO)cc2[nH]1 + [H]	478.4
vinyl	C=Cc1ccc2nc(OC)[nH]c2c1	C=Cc1c[c]c2nc(OC)[nH]c2c1 + [H]	478.5
mercapto	COc1nc2ccc(S)cc2[nH]1	COc1nc2[c]cc(S)cc2[nH]1 + [H]	478.7
hydroxy	COc1nc2ccc(O)cc2[nH]1	COc1nc2[c]cc(O)cc2[nH]1 + [H]	479.1
acetamido	COc1nc2ccc(NC(C)=O)cc2[nH]1	COc1nc2[c]cc(NC(C)=O)cc2[nH]1 + [H]	479.2
bromo	COc1nc2ccc(Br)cc2[nH]1	COc1nc2[c]cc(Br)cc2[nH]1 + [H]	479.5
carbamoyl	COc1nc2ccc(C(N)=O)cc2[nH]1	COc1nc2[c]cc(C(N)=O)cc2[nH]1 + [H]	479.8
chloro	COc1nc2ccc(Cl)cc2[nH]1	COc1nc2[c]cc(Cl)cc2[nH]1 + [H]	479.9
methoxycarbonyl	COC(=O)c1ccc2nc(OC)[nH]c2c1	COC(=O)c1c[c]c2nc(OC)[nH]c2c1 + [H]	480.1
acetoxy	COc1nc2ccc(OC(C)=O)cc2[nH]1	COc1nc2[c]cc(OC(C)=O)cc2[nH]1 + [H]	480.2
fluoro	COc1nc2ccc(F)cc2[nH]1	COc1nc2[c]cc(F)cc2[nH]1 + [H]	480.3
methylsulfonyl	COc1nc2ccc(S(C)(=O)=O)cc2[nH]1	COc1nc2[c]cc(S(C)(=O)=O)cc2[nH]1 + [H]	481.2
trifluoromethyl	COc1nc2ccc(C(F)(F)F)cc2[nH]1	COc1nc2[c]cc(C(F)(F)F)cc2[nH]1 + [H]	481.4
cyano	COc1nc2ccc(C#N)cc2[nH]1	COc1nc2[c]cc(C#N)cc2[nH]1 + [H]	481.8
nitro	COc1nc2ccc([N+](=O)[O-])cc2[nH]1	COc1nc2[c]cc([N+](=O)[O-])cc2[nH]1 + [H]	482.3

substituent	molecule	product	bond dissociation enthalpy (kJ/mol)
isopropyl	CC(=O)Oc1ccc2ccc(C(C)C)nc2c1	CC(=O)Oc1ccc2[c]cc(C(C)C)nc2c1 + [H]	469.7
dimethylamino	CC(=O)Oc1ccc2ccc(N(C)C)nc2c1	CC(=O)Oc1ccc2[c]cc(N(C)C)nc2c1 + [H]	469.9
methyl	CC(=O)Oc1ccc2ccc(C)nc2c1	CC(=O)Oc1ccc2[c]cc(C)nc2c1 + [H]	470.1
cyclopropyl	CC(=O)Oc1ccc2ccc(C3CC3)nc2c1	CC(=O)Oc1ccc2[c]cc(C3CC3)nc2c1 + [H]	470.2
H	CC(=O)Oc1ccc2cccnc2c1	CC(=O)Oc1ccc2[c]ccnc2c1 + [H]	470.7
acetyl	CC(=O)Oc1ccc2ccc(C(C)=O)nc2c1	CC(=O)Oc1ccc2[c]cc(C(C)=O)nc2c1 + [H]	470.7
vinyl	C=Cc1ccc2ccc(OC(C)=O)cc2n1	C=Cc1c[c]c2ccc(OC(C)=O)cc2n1 + [H]	470.7
methylthio	CSc1ccc2ccc(OC(C)=O)cc2n1	CSc1c[c]c2ccc(OC(C)=O)cc2n1 + [H]	471.1
amino	CC(=O)Oc1ccc2ccc(N)nc2c1	CC(=O)Oc1ccc2[c]cc(N)nc2c1 + [H]	471.3
formyl	CC(=O)Oc1ccc2ccc(C=O)nc2c1	CC(=O)Oc1ccc2[c]cc(C=O)nc2c1 + [H]	471.5
carbamoyl	CC(=O)Oc1ccc2ccc(C(N)=O)nc2c1	CC(=O)Oc1ccc2[c]cc(C(N)=O)nc2c1 + [H]	471.7
hydroxymethyl	CC(=O)Oc1ccc2ccc(CO)nc2c1	CC(=O)Oc1ccc2[c]cc(CO)nc2c1 + [H]	471.7
ethynyl	C#Cc1ccc2ccc(OC(C)=O)cc2n1	C#Cc1c[c]c2ccc(OC(C)=O)cc2n1 + [H]	471.9
acetamido	CC(=O)Nc1ccc2ccc(OC(C)=O)cc2n1	CC(=O)Nc1c[c]c2ccc(OC(C)=O)cc2n1 + [H]	472.2
bromo	CC(=O)Oc1ccc2ccc(Br)nc2c1	CC(=O)Oc1ccc2[c]cc(Br)nc2c1 + [H]	472.3
methylsulfonyl	CC(=O)Oc1ccc2ccc(S(C)(=O)=O)nc2c1	CC(=O)Oc1ccc2[c]cc(S(C)(=O)=O)nc2c1 + [H]	472.3
methoxy	COc1ccc2ccc(OC(C)=O)cc2n1	COc1c[c]c2ccc(OC(C)=O)cc2n1 + [H]	472.5
trifluoromethyl	CC(=O)Oc1ccc2ccc(C(F)(F)F)nc2c1	CC(=O)Oc1ccc2[c]cc(C(F)(F)F)nc2c1 + [H]	472.6
fluoro	CC(=O)Oc1ccc2ccc(F)nc2c1	CC(=O)Oc1ccc2[c]cc(F)nc2c1 + [H]	474.5
nitro	CC(=O)Oc1ccc2ccc([N+](=O)[O-])nc2c1	CC(=O)Oc1ccc2[c]cc([N+](=O)[O-])nc2c1 + [H]	474.8